## Electron affinities of radicals, computed (isolated molecules, 298.15 K, ±0.5 kcal/mol)

radical: anion | electron affinity (kcal/mol)
C=Cc1ccc([NH])cn1: C=Cc1ccc([NH-])cn1 | 45.8
O=C[CH]C=CB(O)O: O=C[CH-]C=CB(O)O | 54.9
[O]B(O)C=CCC=O: O=CCC=CB([O-])O | 79.3